**Enthalpies of isomers of C14H14F3N5O2 (calculated, gas phase, 298.15 K, ±1 kcal/mol)**

isomer: relative enthalpy (kcal/mol)
- Cc1nccn1C(=O)NCc1cc(C(F)(F)F)cc(C(N)=O)c1N: 0.0
- NNc1cc(NCC=O)[nH]c1/C=C\c1ccc(OC(F)(F)F)cn1: 90.5